## Calculated effects of one substituent (gas phase, 298.15 K, machine-learned potential, ±0.03 eV)

### Deprotonation enthalpy

| substituent | molecule | product | deprotonation enthalpy (eV) |
| --- | --- | --- | --- |
| methoxycarbonyl | COC(=O)c1ccc(CO)[nH]1 | COC(=O)c1ccc(CO)[n-]1 | 14.811 |
| mercapto | OCc1ccc(S)[nH]1 | OCc1ccc(S)[n-]1 | 14.909 |
| ethyl | CCc1ccc(CO)[nH]1 | CCc1ccc(CO)[n-]1 | 15.198 |
| fluoro | OCc1ccc(F)[nH]1 | OCc1ccc(F)[n-]1 | 14.809 |
| methylsulfonyl | CS(=O)(=O)c1ccc(CO)[nH]1 | CS(=O)(=O)c1ccc(CO)[n-]1 | 14.384 |
| carboxy | O=C(O)c1ccc(CO)[nH]1 | O=C(O)c1ccc(CO)[n-]1 | 14.737 |
| isopropyl | CC(C)c1ccc(CO)[nH]1 | CC(C)c1ccc(CO)[n-]1 | 15.157 |
| methyl | Cc1ccc(CO)[nH]1 | Cc1ccc(CO)[n-]1 | 15.249 |

### Proton affinity

| substituent | molecule | product | proton affinity (eV) |
| --- | --- | --- | --- |
| ethyl | CCCC(=O)NCc1ccc(C(F)(F)F)cc1 | CCCC(=[OH+])NCc1ccc(C(F)(F)F)cc1 | 9.256 |
| H | CC(=O)NCc1ccc(C(F)(F)F)cc1 | CC(=[OH+])NCc1ccc(C(F)(F)F)cc1 | 9.177 |
| carbamoyl | NC(=O)CC(=O)NCc1ccc(C(F)(F)F)cc1 | NC(=O)CC(=[OH+])NCc1ccc(C(F)(F)F)cc1 | 9.496 |
| hydroxy | O=C(CO)NCc1ccc(C(F)(F)F)cc1 | OCC(=[OH+])NCc1ccc(C(F)(F)F)cc1 | 9.208 |
| propargyl | C#CCCC(=O)NCc1ccc(C(F)(F)F)cc1 | C#CCCC(=[OH+])NCc1ccc(C(F)(F)F)cc1 | 9.353 |
| amino | NCC(=O)NCc1ccc(C(F)(F)F)cc1 | NCC(=[OH+])NCc1ccc(C(F)(F)F)cc1 | 9.456 |
| methoxymethyl | COCCC(=O)NCc1ccc(C(F)(F)F)cc1 | COCCC(=[OH+])NCc1ccc(C(F)(F)F)cc1 | 9.598 |